**Computed torsional energies (isolated molecules, the rest relaxed at each angle, atoms numbered as in the SMILES, hydrogens last, ±0.4 kJ/mol)**

c1ccc2c([C@@H]3CO3)c[nH]c2c1:

| C4-C5-C6-C7 angle (degrees) | energy (kJ/mol) |
| --- | --- |
| 0 | 8.1 |
| 30 | 0.1 |
| 60 | 3.2 |
| 90 | 8.4 |
| 120 | 6.5 |
| 150 | 3.9 |
| 180 | 5.1 |
| 210 | 3.8 |
| 240 | 0.0 |
| 270 | 1.6 |
| 300 | 6.1 |
| 330 | 8.5 |

C#CC/C=C/CBr:

| C4-C5-C6-Br7 angle (degrees) | energy (kJ/mol) |
| --- | --- |
| 0 | 5.9 |
| 30 | 8.9 |
| 60 | 11.0 |
| 90 | 3.3 |
| 120 | 0.0 |
| 150 | 6.7 |
| 180 | 14.1 |
| 210 | 6.7 |
| 240 | 0.0 |
| 270 | 3.3 |
| 300 | 11.0 |
| 330 | 8.9 |

NCN=C=O:

| N1-C2-N3-C4 angle (degrees) | energy (kJ/mol) |
| --- | --- |
| 0 | 0.0 |
| 30 | 0.0 |
| 60 | 0.1 |
| 90 | 0.3 |
| 120 | 0.8 |
| 150 | 1.1 |
| 180 | 1.2 |
| 210 | 1.1 |
| 240 | 0.8 |
| 270 | 0.3 |
| 300 | 0.1 |
| 330 | 0.0 |

PCc1ccc(Cl)cc1:

| P1-C2-C3-C4 angle (degrees) | energy (kJ/mol) |
| --- | --- |
| 0 | 8.5 |
| 30 | 6.0 |
| 60 | 1.0 |
| 90 | 0.1 |
| 120 | 1.1 |
| 150 | 5.7 |
| 180 | 8.5 |
| 210 | 5.7 |
| 240 | 1.1 |
| 270 | 0.1 |
| 300 | 1.0 |
| 330 | 6.0 |